## Computed bonds broken and formed (isolated molecules, 298.15 K, bond dissociation enthalpies in kJ/mol, from a machine-learned potential, ±2 kJ/mol)

C=CC[SiH2]OC[SiH3] + hydrogen peroxide, OO → vinyl alcohol, C=CO + OC[SiH2]OC[SiH3]
Broken: C-C in C=CC[SiH2]OC[SiH3] 413.7, O-O in hydrogen peroxide, OO 209.5
Formed: C-O in vinyl alcohol, C=CO 458.8, C-O in OC[SiH2]OC[SiH3] 363.0
ΔH = 623.2 - 821.8 = -198.6 kJ/mol